# Enthalpies of homolysis (calculated, gas phase, 298.15 K, ±0.6 kcal/mol)

## NCCOC(=O)c1cccc(N)c1

bond: radicals formed; enthalpy of homolysis (kcal/mol)
- C-N: [NH2] + [CH2]COC(=O)c1cccc(N)c1; 87.2
- C-C: [CH2]N + [CH2]OC(=O)c1cccc(N)c1; 82.6
- C-O: [CH2]CN + Nc1cccc(C([O])=O)c1; 90.1
- C-O: NCC[O] + Nc1cccc([C]=O)c1; 100.1
- C-C: NCCO[C]=O + Nc1c[c]ccc1; 107.4
- C-N: NCCOC(=O)c1c[c]ccc1 + [NH2]; 104.6
- N-H: [NH]CCOC(=O)c1cccc(N)c1 + [H]; 100.9
- C-H: N[CH]COC(=O)c1cccc(N)c1 + [H]; 89.2
- C-H: NC[CH]OC(=O)c1cccc(N)c1 + [H]; 97.9
- C-H: NCCOC(=O)c1[c]ccc(N)c1 + [H]; 114.4
- C-H: NCCOC(=O)c1c[c]cc(N)c1 + [H]; 112.7
- C-H: NCCOC(=O)c1cc[c]c(N)c1 + [H]; 113.3
- N-H: [NH]c1cccc(C(=O)OCCN)c1 + [H]; 91.9
- C-H: NCCOC(=O)c1[c]c(N)ccc1 + [H]; 114.2

## NCCOC(=O)c1cccc(O)c1

- C-N: [NH2] + [CH2]COC(=O)c1cccc(O)c1; 87.2
- C-C: [CH2]N + [CH2]OC(=O)c1cccc(O)c1; 82.8
- C-O: [CH2]CN + [O]C(=O)c1cccc(O)c1; 90.6
- C-O: NCC[O] + O=[C]c1cccc(O)c1; 100.4
- C-C: NCCO[C]=O + Oc1c[c]ccc1; 107.6
- C-O: NCCOC(=O)c1c[c]ccc1 + [OH]; 111.9
- N-H: [NH]CCOC(=O)c1cccc(O)c1 + [H]; 100.7
- C-H: N[CH]COC(=O)c1cccc(O)c1 + [H]; 91.6
- C-H: NC[CH]OC(=O)c1cccc(O)c1 + [H]; 98.0
- C-H: NCCOC(=O)c1[c]ccc(O)c1 + [H]; 114.4
- C-H: NCCOC(=O)c1c[c]cc(O)c1 + [H]; 113.0
- C-H: NCCOC(=O)c1cc[c]c(O)c1 + [H]; 113.9
- O-H: NCCOC(=O)c1cccc([O])c1 + [H]; 89.0
- C-H: NCCOC(=O)c1[c]c(O)ccc1 + [H]; 114.8

## NCCOC(=O)c1cccc(S)c1

- C-N: [NH2] + [CH2]COC(=O)c1cccc(S)c1; 86.9
- C-C: [CH2]N + [CH2]OC(=O)c1cccc(S)c1; 82.8
- C-O: [CH2]CN + [O]C(=O)c1cccc(S)c1; 90.7
- C-O: NCC[O] + O=[C]c1cccc(S)c1; 100.4
- C-C: NCCO[C]=O + Sc1c[c]ccc1; 107.2
- C-S: NCCOC(=O)c1c[c]ccc1 + [SH]; 87.8
- N-H: [NH]CCOC(=O)c1cccc(S)c1 + [H]; 100.8
- C-H: N[CH]COC(=O)c1cccc(S)c1 + [H]; 89.7
- C-H: NC[CH]OC(=O)c1cccc(S)c1 + [H]; 98.1
- C-H: NCCOC(=O)c1[c]ccc(S)c1 + [H]; 114.1
- C-H: NCCOC(=O)c1c[c]cc(S)c1 + [H]; 113.0
- C-H: NCCOC(=O)c1cc[c]c(S)c1 + [H]; 113.5
- S-H: NCCOC(=O)c1cccc([S])c1 + [H]; 80.8
- C-H: NCCOC(=O)c1[c]c(S)ccc1 + [H]; 114.0

## NCCOC(=O)c1ccccc1

- C-N: [NH2] + [CH2]COC(=O)c1ccccc1; 87.1
- C-C: [CH2]N + [CH2]OC(=O)c1ccccc1; 82.7
- C-O: [CH2]CN + [O]C(=O)c1ccccc1; 90.3
- C-O: NCC[O] + O=[C]c1ccccc1; 100.2
- C-C: NCCO[C]=O + [c]1ccccc1; 107.3
- N-H: [NH]CCOC(=O)c1ccccc1 + [H]; 100.6
- C-H: N[CH]COC(=O)c1ccccc1 + [H]; 89.6
- C-H: NC[CH]OC(=O)c1ccccc1 + [H]; 98.0
- C-H: NCCOC(=O)c1[c]cccc1 + [H]; 113.3
- C-H: NCCOC(=O)c1c[c]ccc1 + [H]; 112.9
- C-H: NCCOC(=O)c1cc[c]cc1 + [H]; 112.8